# Bond dissociation enthalpy by substituent (calculated, isolated molecules, 298.15 K, ±0.02 eV)

substituent	molecule	product	bond dissociation enthalpy (eV)
cyano	N#Cc1cccc(Br)c1	N#Cc1[c]c(Br)ccc1 + [H]	5.025
carboxymethyl	O=C(O)Cc1cccc(Br)c1	O=C(O)Cc1[c]c(Br)ccc1 + [H]	4.953
carbamoyl	NC(=O)c1cccc(Br)c1	NC(=O)c1[c]c(Br)ccc1 + [H]	4.861
dihydroxyboryl	OB(O)c1cccc(Br)c1	OB(O)c1[c]c(Br)ccc1 + [H]	4.839
methyl	Cc1cccc(Br)c1	Cc1[c]c(Br)ccc1 + [H]	4.937
benzyl	Brc1cccc(Cc2ccccc2)c1	Brc1[c]c(Cc2ccccc2)ccc1 + [H]	4.940
methylsulfonyl	CS(=O)(=O)c1cccc(Br)c1	CS(=O)(=O)c1[c]c(Br)ccc1 + [H]	5.015
cyclopropyl	Brc1cccc(C2CC2)c1	Brc1[c]c(C2CC2)ccc1 + [H]	4.916
acetyl	CC(=O)c1cccc(Br)c1	CC(=O)c1[c]c(Br)ccc1 + [H]	4.904
isopropyl	CC(C)c1cccc(Br)c1	CC(C)c1[c]c(Br)ccc1 + [H]	4.911
propargyl	C#CCc1cccc(Br)c1	C#CCc1[c]c(Br)ccc1 + [H]	4.954
vinyl	C=Cc1cccc(Br)c1	C=Cc1[c]c(Br)ccc1 + [H]	4.918

substituent	molecule	product	bond dissociation enthalpy (eV)
hydroxy	CCCC(O)C(=O)O	CCCC(O)[C]=O + [OH]	4.787
methyl	CCCC(C)C(=O)O	CCCC(C)[C]=O + [OH]	4.727
isopropyl	CCCC(C(=O)O)C(C)C	CCCC([C]=O)C(C)C + [OH]	4.739
4-cyanophenyl	CCCC(C(=O)O)c1ccc(C#N)cc1	CCCC([C]=O)c1ccc(C#N)cc1 + [OH]	4.748
trimethylsilyl	CCCC(C(=O)O)[Si](C)(C)C	CCCC([C]=O)[Si](C)(C)C + [OH]	4.726
H	CCCCC(=O)O	CCCC[C]=O + [OH]	4.746

substituent	molecule	product	bond dissociation enthalpy (eV)
methoxymethyl	COCCC(=O)C(=O)CCCl	[CH2]COC + O=[C]C(=O)CCCl	3.735
silyl	O=C(C[SiH3])C(=O)CCCl	O=[C]C(=O)CCCl + [CH2][SiH3]	3.646
acetyl	CC(=O)CC(=O)C(=O)CCCl	[CH2]C(C)=O + O=[C]C(=O)CCCl	3.417
H	CC(=O)C(=O)CCCl	[CH3] + O=[C]C(=O)CCCl	3.703
carboxy	O=C(O)CC(=O)C(=O)CCCl	[CH2]C(=O)O + O=[C]C(=O)CCCl	3.442
cyano	N#CCC(=O)C(=O)CCCl	[CH2]C#N + O=[C]C(=O)CCCl	3.197
amino	NCC(=O)C(=O)CCCl	[CH2]N + O=[C]C(=O)CCCl	3.354